Computed bond dissociation enthalpies (isolated molecules, 298.15 K, from a machine-learned potential, ±1.9 kJ/mol)

**C=Cc1cc(C)[nH]n1**

bond: radicals formed; bond dissociation enthalpy (kJ/mol)
- C-H: [CH2]c1cc(C=C)n[nH]1 + hydrogen atom, [H]; 376
- N-H: C=CC1=N[N]C(C)=C1 + hydrogen atom, [H]; 413
- C-H: C=[C]c1cc(C)[nH]n1 + hydrogen atom, [H]; 449
- C-C: C=Cc1c[c][nH]n1 + methyl radical, [CH3]; 465
- C-H: [CH]=Cc1cc(C)[nH]n1 + hydrogen atom, [H]; 466
- C-H: C=Cc1[c]c(C)[nH]n1 + hydrogen atom, [H]; 503
- C-C: vinyl radical, [CH]=C + Cc1c[c]n[nH]1; 510

**C=C(C)C=C(C)O**

- O-H: C=C(C)C=C(C)[O] + hydrogen atom, [H]; 318
- C-H: [CH2]C(O)=CC(=C)C + hydrogen atom, [H]; 359
- C-H: [CH2]C(=C)C=C(C)O + hydrogen atom, [H]; 373
- C-C: C=[C]C=C(C)O + methyl radical, [CH3]; 376
- C-C: C=C(C)C=[C]O + methyl radical, [CH3]; 427
- C-H: C=C(C)[C]=C(C)O + hydrogen atom, [H]; 443
- C-O: C=C(C)C=[C]C + hydroxyl radical, [OH]; 454
- C-H: [CH]=C(C)C=C(C)O + hydrogen atom, [H]; 455
- C-C: C=[C]C + [CH]=C(C)O; 479

**OB(O)C1C=CCCC1**

- C-H: OB(O)[C]1C=CCCC1 + hydrogen atom, [H]; 331
- C-H: OB(O)C1C=C[CH]CC1 + hydrogen atom, [H]; 348
- C-B: O[B]O + [CH]1C=CCCC1; 361
- C-H: OB(O)C1[CH]CCC=C1 + hydrogen atom, [H]; 408
- C-H: OB(O)C1C=CC[CH]C1 + hydrogen atom, [H]; 411
- C-H: OB(O)C1[C]=CCCC1 + hydrogen atom, [H]; 453
- C-H: OB(O)C1C=[C]CCC1 + hydrogen atom, [H]; 457
- O-H: [O]B(O)C1C=CCCC1 + hydrogen atom, [H]; 474
- B-O: hydroxyl radical, [OH] + O[B]C1C=CCCC1; 633

**CN(C)C(C)(C)CO**

- C-N: methyl radical, [CH3] + C[N]C(C)(C)CO; 319
- C-N: C[N]C + C[C](C)CO; 324
- C-C: C[C](C)N(C)C + [CH2]O; 335
- C-C: C[C](CO)N(C)C + methyl radical, [CH3]; 346
- C-H: [CH2]N(C)C(C)(C)CO + hydrogen atom, [H]; 386
- C-H: CN(C)C(C)(C)[CH]O + hydrogen atom, [H]; 390
- C-O: [CH2]C(C)(C)N(C)C + hydroxyl radical, [OH]; 405
- C-H: [CH2]C(C)(CO)N(C)C + hydrogen atom, [H]; 426
- O-H: CN(C)C(C)(C)C[O] + hydrogen atom, [H]; 435

**C=CC(CCO)SC#N**

- C-S: C=C[CH]CCO + N#C[S]; 246
- C-C: C=C[CH]SC#N + [CH2]CO; 318
- C-H: C=C[C](CCO)SC#N + hydrogen atom, [H]; 355
- C-C: [CH2]C(C=C)SC#N + [CH2]O; 365
- C-H: C=CC(C[CH]O)SC#N + hydrogen atom, [H]; 400
- C-O: [CH2]CC(C=C)SC#N + hydroxyl radical, [OH]; 400
- C-C: vinyl radical, [CH]=C + N#CS[CH]CCO; 406
- C-H: C=CC([CH]CO)SC#N + hydrogen atom, [H]; 414
- C-S: C=CC([S])CCO + [C]#N; 433
- O-H: C=CC(CC[O])SC#N + hydrogen atom, [H]; 442
- C-H: C=[C]C(CCO)SC#N + hydrogen atom, [H]; 458
- C-H: [CH]=CC(CCO)SC#N + hydrogen atom, [H]; 466

**NCn1nnnc1Cl**

- C-N: amino radical, [NH2] + [CH2]n1nnnc1Cl; 357
- C-H: N[CH]n1nnnc1Cl + hydrogen atom, [H]; 380
- C-N: [CH2]N + ClC1=NN=N[N]1; 380
- C-Cl: NCn1[c]nnn1 + chlorine atom, [Cl]; 422
- N-H: [NH]Cn1nnnc1Cl + hydrogen atom, [H]; 436

**C=C(C(C)C)C1CO1**

- C-C: C=C([CH]C)C1CO1 + methyl radical, [CH3]; 311
- C-H: C=C([C](C)C)C1CO1 + hydrogen atom, [H]; 357
- C-H: C=C([C]1CO1)C(C)C + hydrogen atom, [H]; 392
- C-C: C=[C]C1CO1 + isopropyl radical, C[CH]C; 407
- C-H: [CH2]C(C)C(=C)C1CO1 + hydrogen atom, [H]; 424
- C-H: C=C(C(C)C)C1[CH]O1 + hydrogen atom, [H]; 434
- C-C: C=[C]C(C)C + [CH]1CO1; 437
- C-H: [CH]=C(C(C)C)C1CO1 + hydrogen atom, [H]; 471

**CC(=O)N=CS**

- C-C: methyl radical, [CH3] + O=[C]N=CS; 313
- C-N: acetyl radical, C[C]=O + [N]=CS; 325
- S-H: CC(=O)N=C[S] + hydrogen atom, [H]; 332
- C-S: [CH]=NC(C)=O + sulfanyl radical, [SH]; 332
- C-H: CC(=O)N=[C]S + hydrogen atom, [H]; 404
- C-H: [CH2]C(=O)N=CS + hydrogen atom, [H]; 405